Reaction enthalpies from bond strengths (computed, gas phase, 298.15 K, bond dissociation enthalpies in kcal/mol, ±0.6 kcal/mol)

CC(C)CCc1cccc(N(C)C)c1 + bromine, BrBr -> CN(C)c1cccc(CBr)c1 + CC(C)CBr
Broken: C-C in CC(C)CCc1cccc(N(C)C)c1 77.6, Br-Br in bromine, BrBr 46.0
Formed: C-Br in CN(C)c1cccc(CBr)c1 59.2, C-Br in CC(C)CBr 71.8
ΔH = 123.6 - 131.0 = -7.4 kcal/mol

CC(C)CCc1cccc(N)c1 + hydrogen chloride, Cl -> Nc1cccc(CCCl)c1 + propane, CCC
Broken: C-C in CC(C)CCc1cccc(N)c1 88.0, Cl-H in hydrogen chloride, Cl 103.0
Formed: C-Cl in Nc1cccc(CCCl)c1 85.6, C-H in propane, CCC 98.4
ΔH = 191.0 - 184.0 = 7.0 kcal/mol